**Calculated conformers of COO/C=C\CCN (gas phase, atoms numbered as in the SMILES, hydrogens last, ±0.1 kcal/mol)**

conformer: shape | ΔE (kcal/mol)
1: C1-O2-O3-C4 -94°; O2-O3-C4-C5 145°; C4-C5-C6-C7 97°; C5-C6-C7-N8 -63°; C6-C7-N8-H18 59° | 0.00
2: C1-O2-O3-C4 149°; O2-O3-C4-C5 146°; C4-C5-C6-C7 96°; C5-C6-C7-N8 -63°; C6-C7-N8-H18 59° | 0.20
3: C1-O2-O3-C4 97°; O2-O3-C4-C5 -145°; C4-C5-C6-C7 -106°; C5-C6-C7-N8 68°; C6-C7-N8-H18 -58° | 0.95
4: C1-O2-O3-C4 143°; O2-O3-C4-C5 148°; C4-C5-C6-C7 93°; C5-C6-C7-N8 60°; C6-C7-N8-H18 -68° | 1.10
5: C1-O2-O3-C4 140°; O2-O3-C4-C5 147°; C4-C5-C6-C7 90°; C5-C6-C7-N8 61°; C6-C7-N8-H18 -68° | 1.12